Effects of one substituent (computed, gas phase, 298.15 K, ±2 kJ/mol)

Bond dissociation enthalpy:

substituent	molecule	product	bond dissociation enthalpy (kJ/mol)
H	C#CCCCC	C#CC[CH]CC + [H]	418
methylsulfonyl	C#CCCCCS(C)(=O)=O	C#CC[CH]CCS(C)(=O)=O + [H]	417
methylthio	C#CCCCCSC	C#CC[CH]CCSC + [H]	422
amino	C#CCCCCN	C#CC[CH]CCN + [H]	417
vinyl	C#CCCCCC=C	C#CC[CH]CCC=C + [H]	418

Proton affinity:

substituent	molecule	product	proton affinity (kJ/mol)
cyclobutyl	O=CCCCC1CCC1	[OH+]=CCCCC1CCC1	804
bromo	O=CCCCBr	[OH+]=CCCCBr	807
4-nitrophenyl	O=CCCCc1ccc([N+](=O)[O-])cc1	O=[N+]([O-])c1ccc(CCCC=[OH+])cc1	800
4-fluorophenyl	O=CCCCc1ccc(F)cc1	[OH+]=CCCCc1ccc(F)cc1	826
vinyl	C=CCCCC=O	C=CCCCC=[OH+]	821

substituent	molecule	product	proton affinity (kJ/mol)
methoxycarbonyl	CCC(N)C(=O)NCC(=O)OC	CCC([NH3+])C(=O)NCC(=O)OC	944
carbamoyl	CCC(N)C(=O)NCC(N)=O	CCC([NH3+])C(=O)NCC(N)=O	951
H	CCC(N)C(=O)NC	CCC([NH3+])C(=O)NC	939
hydroxy	CCC(N)C(=O)NCO	CCC([NH3+])C(=O)NCO	923
mercapto	CCC(N)C(=O)NCS	CCC([NH3+])C(=O)NCS	926